# Geometry (calculated, gas phase, Å, at the energy minimum)

39
C16H21NS
H -1.502 -0.890 -0.600
H -1.313 -0.224 1.853
H -1.830 2.080 -0.033
H -3.478 0.476 2.851
C -1.365 1.108 0.179
C -3.842 -0.268 0.847
H 0.805 -0.765 0.500
C -3.457 0.027 -0.603
N 2.462 -2.245 -0.668
C 0.161 1.342 0.203
H 4.717 -4.268 -2.135
H -3.886 -0.730 -1.261
C 4.155 -3.364 -1.958
C 3.600 -1.094 -2.437
S 1.191 3.459 1.802
C -3.222 0.735 1.822
H 1.109 1.107 2.153
H 2.360 3.152 1.226
H 3.726 -0.183 -3.005
C 4.357 -2.221 -2.719
H 0.436 2.130 -0.499
C -1.941 0.094 -0.792
C 3.197 -3.318 -0.950
H 5.089 -2.207 -3.514
H -3.893 0.986 -0.899
C 1.859 0.052 -1.097
C -1.718 0.772 1.625
H -3.497 -1.273 1.109
H 3.011 -4.191 -0.337
C 0.956 0.119 -0.113
H -4.928 -0.272 0.951
H -0.808 1.597 3.458
C 0.438 1.815 1.668
H -1.404 2.786 2.296
H -1.694 0.353 -1.824
C 2.660 -1.139 -1.404
H -3.628 1.733 1.630
C -0.917 1.811 2.396
H 2.035 0.921 -1.723

Structure: S[C@H]1C[C@H]2CCCC[C@@H]2[C@@H]1/C=C/c1ccccn1

39
C16H21NS
C 0.704 0.682 0.230
H -0.957 -2.417 -3.376
H -2.384 0.797 -1.091
C 0.653 1.766 2.459
H 1.240 -0.339 4.868
C 0.527 1.762 0.997
S 3.375 0.302 -1.273
H -0.760 -0.007 -2.794
H -2.104 -2.971 -0.600
H -0.404 -3.651 -2.250
C -0.848 -2.655 -2.313
C 0.046 -1.616 -1.661
H 0.299 3.878 2.626
H 0.965 -0.249 0.718
C -0.590 -0.231 -1.731
H 0.282 2.715 0.538
H 1.775 0.604 -3.010
C -2.220 -2.641 -1.636
H 0.528 3.878 5.108
C -2.852 -1.248 -1.645
H -1.787 -0.408 0.040
C 0.507 2.964 3.164
H -2.888 -3.354 -2.121
N 0.909 0.602 3.078
C -1.932 -0.195 -1.023
H 2.192 -2.032 -1.771
H 1.018 1.703 6.257
C 0.636 2.962 4.545
H -3.069 -0.962 -2.679
H 1.453 -1.633 -3.314
C 1.443 -1.400 -2.249
C 0.539 0.699 -1.255
C 1.743 0.110 -2.040
H 3.324 1.628 -1.095
C 1.031 0.616 4.403
H 0.147 -1.879 -0.602
H -3.807 -1.271 -1.118
C 0.906 1.761 5.185
H 0.362 1.731 -1.570

Structure: S[C@H]1C[C@@H]2CCCC[C@H]2[C@H]1/C=C/c1ccccn1